Bond lengths and angles of Clc1nnns1 (calculated, gas phase, atoms numbered as in the SMILES, hydrogens last):

{"bond": "Cl1-C2", "length_angstrom": 1.693}
{"bond": "C2:N3", "length_angstrom": 1.304}
{"bond": "N3:N4", "length_angstrom": 1.356}
{"bond": "N4:N5", "length_angstrom": 1.279}
{"bond": "N5:S6", "length_angstrom": 1.680}
{"bond": "S6:C2", "length_angstrom": 1.699}

{"angle": "Cl1-C2-N3", "value_degrees": 123.1}
{"angle": "Cl1-C2-S6", "value_degrees": 124.1}
{"angle": "N3-C2-S6", "value_degrees": 112.7}
{"angle": "C2-N3-N4", "value_degrees": 110.4}
{"angle": "N3-N4-N5", "value_degrees": 116.3}
{"angle": "N4-N5-S6", "value_degrees": 111.1}
{"angle": "N5-S6-C2", "value_degrees": 89.5}